Computed conformers of C=C[C@]1(CCO)C[C@]1(C=O)OC(F)(F)F (isolated molecules, atoms numbered as in the SMILES, hydrogens last, ±0.1 kcal/mol)

conformer: shape, energy above the lowest (kcal/mol)
1: C1-C2-C3-C4 -8°; C2-C3-C4-C5 -74°; C3-C4-C5-O6 177°; C4-C5-O6-H23 63°; C7-C8-C9-O10 16°, 0.00
2: C1-C2-C3-C4 112°; C2-C3-C4-C5 65°; C3-C4-C5-O6 178°; C4-C5-O6-H23 -62°; C7-C8-C9-O10 17°, 0.25
3: C1-C2-C3-C4 119°; C2-C3-C4-C5 71°; C3-C4-C5-O6 -66°; C4-C5-O6-H23 -178°; C7-C8-C9-O10 18°, 0.43
4: C1-C2-C3-C4 -97°; C2-C3-C4-C5 70°; C3-C4-C5-O6 -179°; C4-C5-O6-H23 -63°; C7-C8-C9-O10 16°, 1.37
5: C1-C2-C3-C4 124°; C2-C3-C4-C5 73°; C3-C4-C5-O6 -68°; C4-C5-O6-H23 179°; C7-C8-C9-O10 26°, 2.17